## Calculated vibrations (isolated molecules, harmonic)

### OCC[C@H]1C[C@@H]2CCSC[C@@]23SCC[C@H]3C1, C13H22OS2

Harmonic vibrations (cm^-1): 38, 52, 92, 109, 131, 152, 187, 202, 217, 264, 270, 276, 305, 335, 353, 367, 384, 427, 435, 439, 484, 522, 550, 608, 655, 670, 706, 716, 757, 800, 817, 829, 839, 873, 892, 907, 931, 936, 959, 974, 1000, 1024, 1040, 1046, 1064, 1082, 1093, 1096, 1109, 1118, 1136, 1144, 1165, 1180, 1196, 1207, 1221, 1236, 1254, 1272, 1282, 1289, 1295, 1296, 1315, 1321, 1324, 1331, 1345, 1359, 1367, 1386, 1393, 1398, 1408, 1416, 1455, 1457, 1473, 1476, 1480, 1485, 1494, 1499, 1514, 1534, 2994, 3009, 3013, 3020, 3022, 3027, 3033, 3044, 3046, 3047, 3051, 3056, 3068, 3071, 3072, 3079, 3091, 3097, 3107, 3122, 3127, 3857
Zero-point energy: 211.0 kcal/mol
Entropy at 298.15 K (vibrations below 60 cm^-1 counted as 60): 517.9 J/(mol K)
Rotational constants (GHz): 0.591, 0.329, 0.266

### OCC[C@H]1C[C@@H]2CCSC[C@@H]2CCN1, C11H21NOS

Harmonic vibrations (cm^-1): 48, 64, 115, 124, 156, 182, 208, 218, 276, 298, 309, 318, 344, 390, 414, 445, 477, 530, 576, 603, 646, 667, 684, 723, 787, 817, 824, 838, 860, 878, 897, 930, 956, 964, 978, 1009, 1024, 1036, 1048, 1078, 1090, 1101, 1116, 1123, 1139, 1159, 1177, 1211, 1222, 1225, 1247, 1253, 1263, 1283, 1305, 1309, 1320, 1334, 1336, 1350, 1374, 1377, 1385, 1391, 1395, 1401, 1411, 1421, 1468, 1474, 1475, 1479, 1483, 1486, 1501, 1508, 1515, 1529, 2978, 2980, 2988, 3009, 3024, 3031, 3031, 3034, 3035, 3041, 3045, 3057, 3075, 3078, 3083, 3085, 3098, 3105, 3107, 3504, 3670
Zero-point energy: 199.3 kcal/mol
Entropy at 298.15 K (vibrations below 60 cm^-1 counted as 60): 478.7 J/(mol K)
Rotational constants (GHz): 1.441, 0.321, 0.287